# Heats of reaction, computed (gas phase, 298.15 K, ±0.03 eV)

reaction	type	heat of reaction (eV)
COc1ccc(C2NC(=O)C2S(C)=O)cc1 + chlorine (ClCl) -> COc1ccc(C2NC(=O)C2S(=O)CCl)cc1 + hydrogen chloride (Cl)	chlorination of a saturated carbon	-1.096
COc1ccc(C2NC(=O)C2S(C)=O)cc1 + chlorine (ClCl) -> COc1ccc(C2NC(=O)C2S(C)=O)cc1Cl + hydrogen chloride (Cl)	chlorination of the aromatic ring	-1.186
COc1ccc(C2NC(=O)C2S(C)=O)cc1 + nitric acid (O[N+](=O)[O-]) -> COc1ccc(C2NC(=O)C2S(C)=O)cc1[N+](=O)[O-] + water (O)	nitration of the aromatic ring with nitric acid	-1.058
COc1ccc(C2NC(=O)C2S(C)=O)cc1 + chlorine (ClCl) -> COc1ccc(C2NC(=O)C2(Cl)S(C)=O)cc1 + hydrogen chloride (Cl)	chlorination of a saturated carbon	-1.187
CP(C)C1C(=O)NC1CCl + methane (C) -> CC1NC(=O)C1P(C)C + chloromethane (CCl)	exchange of groups with methane	0.179
CP(C)C1C(=O)NC1CCl + chlorine (ClCl) -> CP(C)C1(Cl)C(=O)NC1CCl + hydrogen chloride (Cl)	chlorination of a saturated carbon	-1.175
CP(C)C1C(=O)NC1CCl -> C=C1NC(=O)C1P(C)C + hydrogen chloride (Cl)	loss of hydrogen chloride	0.532
CP(C)C1C(=O)NC1CCl + water (O) -> CP(C)C1C(=O)NC1CO + hydrogen chloride (Cl)	exchange of chlorine for hydroxyl	0.240
CS(=O)(=O)C1C(=O)NC1CC(=O)O + methane (C) -> acetic acid (CC(=O)O) + CC1NC(=O)C1S(C)(=O)=O	exchange of groups with methane	0.107
CS(=O)(=O)C1C(=O)NC1CC(=O)O + methylamine (CN) -> CNC(=O)CC1NC(=O)C1S(C)(=O)=O + water (O)	condensation of the acid with methylamine	-0.325
CS(=O)(=O)C1C(=O)NC1CC(=O)O + methane (C) -> CCC1NC(=O)C1S(C)(=O)=O + formic acid (O=CO)	exchange of groups with methane	0.398
CS(=O)(=O)C1C(=O)NC1CC(=O)O + chlorine (ClCl) -> CS(=O)(=O)C1C(=O)NC1C(Cl)C(=O)O + hydrogen chloride (Cl)	chlorination of a saturated carbon	-1.053
CS(=O)(=O)C1C(=O)NC1c1ccc(N)cc1 + nitric acid (O[N+](=O)[O-]) -> CS(=O)(=O)C1C(=O)NC1c1ccc(N)c([N+](=O)[O-])c1 + water (O)	nitration of the aromatic ring with nitric acid	-1.379
CS(=O)(=O)C1C(=O)NC1c1ccc(N)cc1 + chlorine (ClCl) -> CS(=O)(=O)C1C(=O)NC1c1ccc(N)cc1Cl + hydrogen chloride (Cl)	chlorination of the aromatic ring	-1.229
CS(=O)(=O)C1C(=O)NC1c1ccc(N)cc1 + chlorine (ClCl) -> CS(=O)(=O)C1C(=O)NC1c1ccc(N)c(Cl)c1 + hydrogen chloride (Cl)	chlorination of the aromatic ring	-1.313
CS(=O)(=O)C1C(=O)NC1c1ccc(N)cc1 + nitric acid (O[N+](=O)[O-]) -> CS(=O)(=O)C1C(=O)NC1c1ccc(N)cc1[N+](=O)[O-] + water (O)	nitration of the aromatic ring with nitric acid	-1.201
CS(=O)(=O)C1CC(=O)N1 + chlorine (ClCl) -> CS(=O)(=O)C1(Cl)CC(=O)N1 + hydrogen chloride (Cl)	chlorination of a saturated carbon	-1.225
CS(=O)(=O)C1CC(=O)N1 + chlorine (ClCl) -> CS(=O)(=O)C1NC(=O)C1Cl + hydrogen chloride (Cl)	chlorination of a saturated carbon	-1.070
CS(=O)(=O)C1CNC1=O + chlorine (ClCl) -> CS(=O)(=O)C1C(=O)NC1Cl + hydrogen chloride (Cl)	chlorination of a saturated carbon	-1.259
CS(=O)(=O)C1CNC1=O + chlorine (ClCl) -> CS(=O)(=O)C1(Cl)CNC1=O + hydrogen chloride (Cl)	chlorination of a saturated carbon	-1.091
CS(=O)(=O)C1NC(=O)C1c1ccccc1 + nitric acid (O[N+](=O)[O-]) -> CS(=O)(=O)C1NC(=O)C1c1cccc([N+](=O)[O-])c1 + water (O)	nitration of the aromatic ring with nitric acid	-1.273
CS(=O)(=O)C1NC(=O)C1c1ccccc1 + chlorine (ClCl) -> CS(=O)(=O)C1NC(=O)C1c1ccc(Cl)cc1 + hydrogen chloride (Cl)	chlorination of the aromatic ring	-1.264
CS(=O)(=O)C1NC(=O)C1c1ccccc1 + chlorine (ClCl) -> CS(=O)(=O)C1NC(=O)C1(Cl)c1ccccc1 + hydrogen chloride (Cl)	chlorination of a saturated carbon	-1.113
CS(=O)(=O)C1NC(=O)C1c1ccccc1 + chlorine (ClCl) -> CS(=O)(=O)C1(Cl)NC(=O)C1c1ccccc1 + hydrogen chloride (Cl)	chlorination of a saturated carbon	-1.211
CS(=O)C1C(=O)NC1CCl + chlorine (ClCl) -> CS(=O)C1C(=O)NC1C(Cl)Cl + hydrogen chloride (Cl)	chlorination of a saturated carbon	-1.150
CS(=O)C1C(=O)NC1CCl + methane (C) -> CC1NC(=O)C1S(C)=O + chloromethane (CCl)	exchange of groups with methane	0.146
CS(=O)C1C(=O)NC1CCl + chlorine (ClCl) -> CS(=O)C1(Cl)C(=O)NC1CCl + hydrogen chloride (Cl)	chlorination of a saturated carbon	-1.157
CS(=O)C1C(=O)NC1CCl + water (O) -> CS(=O)C1C(=O)NC1CO + hydrogen chloride (Cl)	exchange of chlorine for hydroxyl	0.124
CS(=O)C1CNC1=O + chlorine (ClCl) -> CS(=O)C1C(=O)NC1Cl + hydrogen chloride (Cl)	chlorination of a saturated carbon	-1.312
CS(=O)C1CNC1=O + chlorine (ClCl) -> O=C1NCC1S(=O)CCl + hydrogen chloride (Cl)	chlorination of a saturated carbon	-1.095
CS(=O)C1NC(=O)C1CCl + water (O) -> CS(=O)C1NC(=O)C1CO + hydrogen chloride (Cl)	exchange of chlorine for hydroxyl	0.221
CS(=O)C1NC(=O)C1CCl + chlorine (ClCl) -> O=C1NC(S(=O)CCl)C1CCl + hydrogen chloride (Cl)	chlorination of a saturated carbon	-1.039
CS(=O)C1NC(=O)C1CCl + methane (C) -> CC1C(=O)NC1S(C)=O + chloromethane (CCl)	exchange of groups with methane	0.170
CS(=O)C1NC(=O)C1CCl + chlorine (ClCl) -> CS(=O)C1NC(=O)C1(Cl)CCl + hydrogen chloride (Cl)	chlorination of a saturated carbon	-1.133
CS(=O)C1NC(=O)C1OC(F)(F)F + chlorine (ClCl) -> CS(=O)C1NC(=O)C1(Cl)OC(F)(F)F + hydrogen chloride (Cl)	chlorination of a saturated carbon	-1.077
CS(=O)C1NC(=O)C1OC(F)(F)F + chlorine (ClCl) -> O=C1NC(S(=O)CCl)C1OC(F)(F)F + hydrogen chloride (Cl)	chlorination of a saturated carbon	-1.055
CS(=O)C1NC(=O)C1c1ccco1 + chlorine (ClCl) -> O=C1NC(S(=O)CCl)C1c1ccco1 + hydrogen chloride (Cl)	chlorination of a saturated carbon	-1.081
CS(=O)C1NC(=O)C1c1ccco1 + chlorine (ClCl) -> CS(=O)C1(Cl)NC(=O)C1c1ccco1 + hydrogen chloride (Cl)	chlorination of a saturated carbon	-1.270
CS(=O)C1NC(=O)C1c1ccco1 + nitric acid (O[N+](=O)[O-]) -> CS(=O)C1NC(=O)C1c1cc([N+](=O)[O-])co1 + water (O)	nitration of the aromatic ring with nitric acid	-1.135
CS(=O)C1NC(=O)C1c1ccco1 + chlorine (ClCl) -> CS(=O)C1NC(=O)C1c1ccc(Cl)o1 + hydrogen chloride (Cl)	chlorination of the aromatic ring	-1.149